Geometry, computed (isolated molecules, Å, at the energy minimum)

28
C11H13BO3
O -2.2311 -1.1500 -0.4766
H 0.0515 1.4872 -0.1526
C 2.0525 -1.7525 0.4387
C -1.9282 1.0578 -1.7833
H 1.0599 -0.2514 3.9828
H 0.8602 -0.4277 -3.2162
B -2.3951 0.2015 -0.5490
C 1.5477 -1.4700 -0.8158
C 1.8222 -0.8714 1.4982
H -3.3666 0.1880 1.1157
H -3.3886 2.5398 -1.4179
H -1.0910 0.7295 -3.7687
H 1.7359 -2.1576 -1.6305
O 2.3557 -1.2328 2.6933
H 0.9256 1.0055 2.0735
H -1.6970 -1.4903 -1.1972
C 0.2479 -0.0679 -2.3965
H 2.5678 0.6190 3.6069
H -2.3918 2.7645 -2.9613
O -3.0723 0.8215 0.4578
H 2.6077 -0.8253 4.6410
C 1.0970 0.2962 1.2790
C -0.8975 0.5663 -2.7138
C 0.5914 0.5644 0.0093
H 2.6304 -2.6462 0.6246
C 0.7860 -0.3166 -1.0538
C -2.6072 2.1816 -2.0732
C 2.1271 -0.3630 3.7855

Structure: C=C(/C=C\c1ccc(OC)cc1)B(O)O